## Calculated isomers (isolated molecules, 298.15 K, from a machine-learned potential, ±0.015 eV)

### C14H18ClN4O2PS2

isomer	ΔH relative to the lowest isomer listed (eV)
COc1c(Sc2cc(NO)n(/C=C/SC)n2)cc(Cl)nc1P(C)C	0.021
COc1c(Sc2cc(NO)n(/C=C\SC)n2)cc(Cl)nc1P(C)C	0.000

### C17H30N4O3

isomer	ΔH relative to the lowest isomer listed (eV)
CC(C)[C@H](CCN1CCCCC1)[C@@H](N)c1coc(NCC(=O)O)n1	0.021
CC(C)[C@H](CCN1CCCCC1)[C@H](N)c1coc(NCC(=O)O)n1	0.000

### C17H21N

isomer	ΔH relative to the lowest isomer listed (eV)
N#Cc1ccc([C@@H]2CC[C@@H](C3CCC3)CC2)cc1	0.000
N#Cc1ccc([C@@H]2CC[C@H](C3CCC3)CC2)cc1	0.039